# Conformers (computed, isolated molecules, atoms numbered as in the SMILES, hydrogens last, from a machine-learned potential, ±0.1 kcal/mol)

## CO[C@@]1(CCO)c2[nH]ccc2NC[C@]1(N[Si](C)(C)C)[N+](=O)[O-]

conformer: shape | relative energy (kcal/mol)
- 1: C1-O2-C3-C4 -106°; O2-C3-C4-C5 40°; C3-C4-C5-O6 72°; C4-C5-O6-H30 176°; C13-C14-N15-Si16 -54°; hydrogen bond N8-H···O6 1.91 Å | 0.00
- 2: C1-O2-C3-C4 57°; O2-C3-C4-C5 69°; C3-C4-C5-O6 -52°; C4-C5-O6-H30 15°; C13-C14-N15-Si16 -46°; hydrogen bond O6-H···O2 1.91 Å; hydrogen bond N8-H···O6 2.21 Å; hydrogen bond N15-H···O2 2.06 Å | 0.09
- 3: C1-O2-C3-C4 -91°; O2-C3-C4-C5 -67°; C3-C4-C5-O6 50°; C4-C5-O6-H30 1°; C13-C14-N15-Si16 -72°; hydrogen bond O6-H···O2 1.93 Å; hydrogen bond N15-H···O6 1.98 Å | 0.74
- 4: C1-O2-C3-C4 -136°; O2-C3-C4-C5 32°; C3-C4-C5-O6 54°; C4-C5-O6-H30 -93°; C13-C14-N15-Si16 72°; hydrogen bond N8-H···O6 2.02 Å; hydrogen bond N15-H···O22 1.98 Å | 0.97
- 5: C1-O2-C3-C4 -151°; O2-C3-C4-C5 -37°; C3-C4-C5-O6 -158°; C4-C5-O6-H30 74°; C13-C14-N15-Si16 3° | 3.74

## C=C[C@@H](O/C=C/F)c1ccc(C(F)(F)F)cc1

- 1: C1-C2-C3-O4 124°; C2-C3-O4-C5 -166°; C3-O4-C5-C6 -5°; C2-C3-C8-C9 90°; C10-C11-C12-F13 154° | 0.00
- 2: C1-C2-C3-O4 121°; C2-C3-O4-C5 -66°; C3-O4-C5-C6 -139°; C2-C3-C8-C9 82°; C10-C11-C12-F13 -22° | 0.51
- 3: C1-C2-C3-O4 120°; C2-C3-O4-C5 -70°; C3-O4-C5-C6 142°; C2-C3-C8-C9 58°; C10-C11-C12-F13 116° | 0.55
- 4: C1-C2-C3-O4 -2°; C2-C3-O4-C5 -172°; C3-O4-C5-C6 137°; C2-C3-C8-C9 -71°; C10-C11-C12-F13 -35° | 0.57
- 5: C1-C2-C3-O4 135°; C2-C3-O4-C5 -74°; C3-O4-C5-C6 2°; C2-C3-C8-C9 87°; C10-C11-C12-F13 158° | 0.67

## CP(C)CC#Cc1ccc(Cl)cc1

- 1: C1-P2-C4-C5 -51° | 0.00
- 2: C1-P2-C4-C5 -171° | 1.23

## CNc1cc(C(F)F)c([C@@](CF)(CS)C(=O)O)nn1

- 1: C1-N2-C3-C4 -170°; C4-C5-C6-F7 -20°; C5-C9-C10-C11 160°; C9-C10-C11-F12 -177°; C9-C10-C13-S14 -54° | 0.00
- 2: C1-N2-C3-C4 11°; C4-C5-C6-F7 11°; C5-C9-C10-C11 5°; C9-C10-C11-F12 64°; C9-C10-C13-S14 173°; hydrogen bond O17-H···N18 1.82 Å | 0.08
- 3: C1-N2-C3-C4 172°; C4-C5-C6-F7 10°; C5-C9-C10-C11 -174°; C9-C10-C11-F12 179°; C9-C10-C13-S14 -43° | 0.32
- 4: C1-N2-C3-C4 172°; C4-C5-C6-F7 31°; C5-C9-C10-C11 67°; C9-C10-C11-F12 174°; C9-C10-C13-S14 -76° | 1.26
- 5: C1-N2-C3-C4 172°; C4-C5-C6-F7 -22°; C5-C9-C10-C11 160°; C9-C10-C11-F12 84°; C9-C10-C13-S14 -176° | 2.17

## ClC[C@@H]1C=C(c2ccccc2)C1

- 1: Cl1-C2-C3-C4 171°; C4-C5-C6-C7 179° | 0.00
- 2: Cl1-C2-C3-C4 50°; C4-C5-C6-C7 179° | 0.98

## Cc1ccc(-c2ccnc(S(C)(=O)=O)n2)cc1

- 1: C4-C5-C6-C7 166°; N9-C10-S11-C12 0° | 0.00
- 2: C4-C5-C6-C7 -21°; N9-C10-S11-C12 168° | 0.77